Computed bond dissociation enthalpy by substituent (isolated molecules, 298.15 K, ±0.6 kcal/mol):

| substituent | molecule | product | bond dissociation enthalpy (kcal/mol) |
| --- | --- | --- | --- |
| 4-methylphenyl | COC(O)(Cc1ccc(C)cc1)OC | [CH3] + COC([O])(O)Cc1ccc(C)cc1 | 86.8 |
| tert-butyl | COC(O)(CC(C)(C)C)OC | [CH3] + COC([O])(O)CC(C)(C)C | 87.0 |
| fluoromethyl | COC(O)(CCF)OC | [CH3] + COC([O])(O)CCF | 87.0 |
| vinyl | C=CCC(O)(OC)OC | C=CCC([O])(O)OC + [CH3] | 87.5 |
| 2-thienyl | COC(O)(Cc1cccs1)OC | [CH3] + COC([O])(O)Cc1cccs1 | 87.6 |
| methylsulfonyl | COC(O)(CS(C)(=O)=O)OC | [CH3] + COC([O])(O)CS(C)(=O)=O | 88.3 |
| H | COC(C)(O)OC | [CH3] + COC(C)([O])O | 88.5 |
| methoxycarbonyl | COC(=O)CC(O)(OC)OC | COC(=O)CC([O])(O)OC + [CH3] | 89.8 |